# Reaction enthalpies from bond strengths (computed, gas phase, 298.15 K, bond dissociation enthalpies in kJ/mol, ±2 kJ/mol)

NCc1cccc(NC(=O)CF)c1 + ammonia, N → NCN + O=C(CF)Nc1ccccc1; broken C-C in NCc1cccc(NC(=O)CF)c1 400.2, N-H in ammonia, N 448.6; formed C-N in NCN 342.5, C-H in O=C(CF)Nc1ccccc1 471.5; ΔH 848.8 - 814.0 = 34.8 kJ/mol